# Computed geometry and vibrations (isolated molecules, Å, at the energy minimum)

## ONc1ccccc1CSc1cncc2nn[nH]c12, C12H11N5OS

Frequencies (harmonic, cm-1): 29, 41, 87, 101, 110, 125, 198, 207, 216, 227, 266, 298, 321, 360, 400, 413, 443, 462, 479, 529, 536, 595, 603, 606, 619, 650, 666, 692, 738, 755, 774, 783, 791, 834, 868, 887, 906, 923, 938, 962, 974, 980, 996, 1016, 1038, 1049, 1080, 1129, 1137, 1180, 1192, 1222, 1231, 1256, 1273, 1278, 1295, 1322, 1329, 1339, 1362, 1408, 1431, 1456, 1465, 1481, 1500, 1510, 1545, 1618, 1635, 1654, 1657, 3075, 3134, 3166, 3178, 3180, 3191, 3200, 3215, 3467, 3517, 3746
Zero-point energy: 142.3 kcal/mol
Entropy at 298.15 K (vibrations below 60 cm^-1 counted as 60): 516.2 J/(mol K)
Rotational constants (GHz): 0.496, 0.334, 0.294

30
ONc1ccccc1CSc1cncc2nn[nH]c12 C12H11N5OS
C -1.40 -1.12 0.57
H 0.78 -3.62 0.95
H -2.63 -3.62 -1.38
N 0.07 2.17 1.40
H 0.74 1.46 3.01
C -0.08 -3.05 0.61
H 2.35 -0.60 -1.48
C 0.43 2.06 -2.26
C 1.43 0.66 -0.03
O 1.03 2.19 2.45
C 1.23 0.94 -2.45
H 2.63 0.45 1.75
C 0.61 1.78 0.14
H 2.66 -0.93 0.65
H -0.51 3.34 -0.82
S 0.84 -0.98 2.20
N -3.29 -0.91 -0.63
N -1.96 0.09 0.74
N -0.90 -3.71 -0.25
C -2.27 -1.77 -0.31
C -0.26 -1.76 1.06
C -1.98 -3.08 -0.70
N -3.09 0.20 -0.00
H 0.04 2.61 -3.10
C 0.13 2.47 -0.97
H -1.56 0.90 1.22
H 1.48 0.60 -3.44
C 2.02 -0.16 1.08
C 1.72 0.26 -1.34
H -0.25 3.13 1.34

## ONc1cccs1, C4H5NOS

Frequencies (harmonic, cm-1): 25, 169, 300, 340, 417, 500, 563, 635, 693, 695, 753, 813, 850, 884, 906, 1009, 1063, 1102, 1254, 1272, 1360, 1394, 1474, 1496, 1583, 3210, 3227, 3259, 3510, 3826
Zero-point energy: 55.2 kcal/mol
Entropy at 298.15 K (vibrations below 60 cm^-1 counted as 60): 342.0 J/(mol K)
Rotational constants (GHz): 4.773, 1.824, 1.382

12
ONc1cccs1 C4H5NOS
C -0.14 1.66 0.84
H 0.15 2.52 1.43
C -1.43 1.39 0.49
H -0.12 -3.03 -1.40
S -1.55 -0.06 -0.42
C 0.77 0.66 0.39
H 1.84 0.68 0.58
C 0.15 -0.33 -0.31
H 1.72 -1.44 -0.75
N 0.74 -1.39 -1.01
H -2.31 1.95 0.74
O 0.18 -2.64 -0.57

## ONc1ccnc2ccccc12, C9H8N2O

Frequencies (harmonic, cm-1): 95, 141, 181, 207, 246, 332, 349, 431, 460, 476, 505, 541, 583, 624, 649, 717, 773, 794, 816, 826, 859, 880, 910, 971, 984, 1002, 1021, 1047, 1080, 1118, 1158, 1186, 1236, 1284, 1292, 1350, 1394, 1404, 1426, 1457, 1484, 1504, 1555, 1618, 1648, 1669, 3162, 3182, 3191, 3204, 3213, 3238, 3529, 3821
Zero-point energy: 98.4 kcal/mol
Entropy at 298.15 K (vibrations below 60 cm^-1 counted as 60): 392.3 J/(mol K)
Rotational constants (GHz): 1.706, 0.813, 0.553

20
ONc1ccnc2ccccc12 C9H8N2O
H -2.53 0.61 1.84
N -1.70 1.59 -0.54
H -1.03 2.27 -0.87
C 0.73 0.38 -1.43
H -3.49 2.16 -0.35
C -1.09 0.62 0.26
C -0.95 -0.83 2.16
H 3.43 -1.66 -1.31
C 2.51 -1.20 -1.00
H 2.35 -2.32 0.83
H 2.36 0.05 -2.76
C -1.63 0.18 1.45
H -1.37 -1.17 3.10
C 1.90 -0.22 -1.82
O -2.69 2.32 0.16
C 1.92 -1.57 0.18
N 0.18 -1.39 1.79
C 0.12 0.03 -0.21
C 0.71 -0.97 0.61
H 0.27 1.10 -2.08